Reaction energies (computed, isolated molecules, 298.15 K, machine-learned potential, ±0.03 eV):

| reaction | type | reaction enthalpy (eV) | ΔG (eV) |
| --- | --- | --- | --- |
| CC(C)(CBr)S(C)(=O)=O + chlorine, ClCl ⇌ CC(CCl)(CBr)S(C)(=O)=O + hydrogen chloride, Cl | chlorination of a saturated carbon | -1.118 | -1.075 |
| CC(C)(CBr)S(C)(=O)=O + ammonia, N ⇌ CC(C)(CN)S(C)(=O)=O + hydrogen bromide, Br | exchange of bromine for amino | 0.165 | 0.208 |
| CC(C)(CBr)[N+](=O)[O-] + ammonia, N ⇌ CC(C)(CN)[N+](=O)[O-] + hydrogen bromide, Br | exchange of bromine for amino | 0.114 | 0.144 |
| CC(C)(CBr)[N+](=O)[O-] + 3 hydrogen, [H][H] ⇌ CC(C)(N)CBr + 2 water, O | reduction of the nitro group with hydrogen | -4.578 | -4.432 |
| CC(C)(CC#N)C(=O)O + methane, C ⇌ hydrogen cyanide, C#N + CCC(C)(C)C(=O)O | exchange of groups with methane | 0.445 | 0.428 |
| CC(C)(CC#N)C(=O)O + chlorine, ClCl ⇌ CC(CCl)(CC#N)C(=O)O + hydrogen chloride, Cl | chlorination of a saturated carbon | -1.157 | -1.126 |
| CC(C)(CC#N)C(F)(F)F + water, O ⇌ CC(C)(CC(N)=O)C(F)(F)F | addition of water to the C≡N bond | -0.715 | -0.233 |
| CC(C)(CC#N)C(F)(F)F + methane, C ⇌ hydrogen cyanide, C#N + CCC(C)(C)C(F)(F)F | exchange of groups with methane | 0.435 | 0.413 |
| CC(C)(CC#N)C1CC1 + chlorine, ClCl ⇌ CC(CCl)(CC#N)C1CC1 + hydrogen chloride, Cl | chlorination of a saturated carbon | -1.232 | -1.202 |
| CC(C)(CC#N)C1CC1 + hydrogen, [H][H] ⇌ CC(C)C(C)(C)CC#N | opening of the three-membered ring with hydrogen | -1.558 | -1.200 |
| CC(C)(CC#N)[N+](=O)[O-] + water, O ⇌ CC(C)(CC(N)=O)[N+](=O)[O-] | addition of water to the C≡N bond | -0.825 | -0.321 |
| CC(C)(CC#N)[N+](=O)[O-] + chlorine, ClCl ⇌ CC(C)(C(Cl)C#N)[N+](=O)[O-] + hydrogen chloride, Cl | chlorination of a saturated carbon | -0.961 | -0.929 |
| CC(C)(CC(=O)O)C(=O)O + chlorine, ClCl ⇌ CC(CCl)(CC(=O)O)C(=O)O + hydrogen chloride, Cl | chlorination of a saturated carbon | -1.227 | -1.196 |
| CC(C)(CC(=O)O)C(=O)O ⇌ CC(C)(C)C(=O)O + carbon dioxide, O=C=O | loss of carbon dioxide | -0.303 | -0.780 |
| CC(C)(CC(=O)O)C(N)=O + methane, C ⇌ ethane, CC + CC(CC(=O)O)C(N)=O | exchange of groups with methane | 0.113 | 0.043 |
| CC(C)(CC(=O)O)C(N)=O + methylamine, CN ⇌ CNC(=O)CC(C)(C)C(N)=O + water, O | condensation of the acid with methylamine | -0.381 | -0.369 |
| CC(C)(CC(=O)O)C1CC1 + methane, C ⇌ CCC(C)(C)C1CC1 + formic acid, O=CO | exchange of groups with methane | 0.442 | 0.352 |
| CC(C)(CC(=O)O)C1CC1 + methylamine, CN ⇌ CNC(=O)CC(C)(C)C1CC1 + water, O | condensation of the acid with methylamine | -0.293 | -0.258 |
| CC(C)(CC(=O)O)Cc1ccccc1 + methane, C ⇌ CC(C)(C)CC(=O)O + toluene, Cc1ccccc1 | exchange of groups with methane | 0.153 | -0.005 |
| CC(C)(CC(=O)O)Cc1ccccc1 + chlorine, ClCl ⇌ CC(C)(CC(=O)O)Cc1ccc(Cl)cc1 + hydrogen chloride, Cl | chlorination of the aromatic ring | -1.288 | -1.265 |
| CC(C)(CC(=O)O)S(C)(=O)=O + chlorine, ClCl ⇌ CC(C)(C(Cl)C(=O)O)S(C)(=O)=O + hydrogen chloride, Cl | chlorination of a saturated carbon | -1.004 | -0.945 |
| CC(C)(CC(=O)O)S(C)(=O)=O + methane, C ⇌ CC(C)S(C)(=O)=O + propionic acid, CCC(=O)O | exchange of groups with methane | 0.141 | -0.004 |
| CC(C)(CC(F)(F)F)C(=O)O ⇌ CC(C)CC(F)(F)F + carbon dioxide, O=C=O | loss of carbon dioxide | -0.316 | -0.808 |
| CC(C)(CC(F)(F)F)C(=O)O + methane, C ⇌ ethane, CC + CC(CC(F)(F)F)C(=O)O | exchange of groups with methane | 0.146 | 0.073 |